**Isomers (calculated, gas phase, 298.15 K, ±0.3 kcal/mol)**

C13H14O4

isomer: ΔH relative to the lowest isomer listed (kcal/mol)
COC(=O)[C@@H]1C[C@@H](Cc2ccccc2)OC1=O: 0.0
COC(=O)[C@@H]1C[C@H](Cc2ccccc2)OC1=O: 1.0

C9H15NO3

CO[C@@H]1C[C@@H](NC(C)=O)CCC1=O: 0.0
CO[C@@H]1C[C@H](NC(C)=O)CCC1=O: 0.1

C7H11BO2

OB(O)C1=C[C@@H]2CC[C@H]1C2: 0.0
OB(O)C=C=CC1CCC1: 36.2
CC#C[C@@H]1CC[C@@H]1B(O)O: 37.8
C=C(C)[C@@H]1[C@H]2[C@H](B(O)O)[C@@H]12: 46.2